Calculated geometry and vibrations (isolated molecules, Å, at the energy minimum):

C[S@](=O)[C@H]1C=CCC[C@@H]1CC#N, C9H13NOS:

25
C[S@](=O)[C@H]1C=CCC[C@@H]1CC#N
O 2.022 -0.616 -2.158
H 1.590 -3.264 -1.216
H 1.477 -2.129 0.148
H -2.079 -1.360 -1.181
H 1.986 2.172 0.426
C 0.565 2.816 -0.949
C 0.511 0.609 0.184
H -0.602 0.671 -1.669
C -0.306 -0.071 -0.919
H -1.090 1.862 0.871
C 1.381 1.746 -0.375
C -1.521 -0.802 -0.438
C -0.412 1.115 1.290
H -0.587 -0.670 2.497
C 0.958 -2.533 -0.718
H 0.186 1.615 2.055
H 0.009 -2.983 -0.435
H 1.201 -0.118 0.620
C -1.229 -0.013 1.903
N -0.117 3.636 -1.397
H 2.047 1.359 -1.144
C -1.920 -0.808 0.835
H -2.793 -1.387 1.111
S 0.692 -1.240 -1.935
H -1.969 0.393 2.593

Frequencies (harmonic, cm-1): 32, 60, 85, 110, 178, 188, 202, 240, 282, 303, 325, 374, 377, 383, 424, 468, 544, 609, 680, 695, 739, 783, 834, 881, 902, 927, 947, 958, 975, 995, 1014, 1057, 1069, 1099, 1112, 1118, 1187, 1212, 1222, 1265, 1271, 1289, 1325, 1335, 1357, 1378, 1393, 1405, 1428, 1452, 1471, 1485, 1486, 1499, 1699, 2292, 3017, 3020, 3033, 3046, 3054, 3065, 3077, 3086, 3125, 3152, 3156, 3166, 3176
Zero-point energy: 542 kJ/mol
Entropy at 298.15 K (vibrations below 60 cm^-1 counted as 60): 460.3 J/(mol K)
Rotational constants (GHz): 0.963, 0.793, 0.525

C[S@](=O)[C@@H]1C=CCC[C@@H]1CC#N, C9H13NOS:

25
C[S@](=O)[C@@H]1C=CCC[C@@H]1CC#N
H 3.121 1.038 -1.122
H -2.948 0.701 -1.061
O 2.169 1.043 1.554
C -0.781 -1.943 2.692
C -0.318 -0.843 0.543
H -2.356 -0.509 1.157
C -1.632 -0.071 0.470
H 0.900 0.185 -2.528
C 0.145 -1.054 1.991
H -1.456 0.956 0.799
H -1.438 0.267 -3.006
H -0.479 -1.833 0.104
H 3.016 2.708 -0.509
S 1.314 1.406 0.396
H -2.693 -1.021 -1.152
C -1.119 0.118 -1.982
H 1.648 -0.780 -0.381
C 2.452 1.871 -0.913
N -1.540 -2.645 3.211
H 1.144 -1.486 2.024
C 0.191 0.066 -1.720
H 0.203 -0.110 2.531
H 1.907 2.181 -1.801
C 0.738 -0.173 -0.346
C -2.187 -0.073 -0.950

Frequencies (harmonic, cm-1): 44, 74, 93, 102, 166, 188, 221, 238, 252, 301, 314, 364, 373, 403, 433, 482, 525, 596, 658, 701, 756, 778, 832, 901, 914, 927, 951, 959, 982, 999, 1004, 1059, 1075, 1099, 1104, 1127, 1171, 1202, 1206, 1272, 1280, 1306, 1331, 1336, 1349, 1383, 1394, 1410, 1429, 1460, 1462, 1471, 1480, 1502, 1693, 2295, 3020, 3025, 3038, 3040, 3046, 3073, 3078, 3096, 3124, 3152, 3160, 3165, 3185
Zero-point energy: 542 kJ/mol
Entropy at 298.15 K (vibrations below 60 cm^-1 counted as 60): 460.1 J/(mol K)
Rotational constants (GHz): 1.113, 0.668, 0.459

C[S@](=O)[C@H]1C=CCC[C@@H]1CCO, C9H16O2S:

28
C[S@](=O)[C@H]1C=CCC[C@@H]1CCO
H -2.834 -0.538 0.770
C -0.236 -0.874 -0.348
C -0.588 1.485 -2.118
H -2.069 0.155 -3.107
O 0.065 -2.164 2.008
H 0.730 0.193 2.144
H 2.977 0.462 0.102
H 0.675 -1.422 -0.605
C 2.518 0.035 0.996
H 1.382 0.756 -1.646
H 1.290 1.707 1.457
C -2.208 -0.899 1.585
C 0.132 0.545 0.098
H 1.845 -1.744 1.413
H -2.796 -1.496 2.276
O 2.495 -1.366 0.802
H 0.982 2.280 -0.865
C 1.145 0.644 1.242
S -0.943 -1.984 0.921
H -1.734 -0.075 2.113
H -1.737 -1.772 -1.718
C -1.358 0.209 -2.291
C 0.578 1.307 -1.152
H 3.162 0.293 1.842
H -0.230 1.825 -3.092
C -1.187 -0.860 -1.511
H -0.790 1.029 0.440
H -1.262 2.268 -1.755

Frequencies (harmonic, cm-1): 55, 102, 123, 144, 167, 196, 213, 235, 248, 291, 319, 325, 363, 396, 444, 472, 536, 569, 646, 656, 694, 732, 781, 832, 867, 897, 924, 949, 968, 977, 988, 1005, 1016, 1052, 1067, 1081, 1115, 1120, 1144, 1181, 1222, 1233, 1252, 1262, 1283, 1311, 1329, 1333, 1376, 1384, 1395, 1399, 1415, 1426, 1456, 1459, 1477, 1483, 1485, 1500, 1528, 1695, 3004, 3007, 3018, 3029, 3032, 3045, 3047, 3065, 3066, 3083, 3090, 3147, 3152, 3162, 3172, 3661
Zero-point energy: 636 kJ/mol
Entropy at 298.15 K (vibrations below 60 cm^-1 counted as 60): 456.0 J/(mol K)
Rotational constants (GHz): 0.985, 0.790, 0.536

C[S@](=O)[C@@H]1C=CCC[C@@H]1CCO, C9H16O2S:

28
C[S@](=O)[C@@H]1C=CCC[C@@H]1CCO
H -2.488 -1.729 -1.947
H -0.980 1.818 1.054
O 1.413 1.213 2.317
H 2.157 0.178 -2.700
H 3.029 0.612 -1.186
H -2.172 -2.593 -0.465
H -0.301 -2.917 -2.208
C -0.709 -0.294 0.652
H -0.635 -1.204 1.259
H 1.460 -0.253 0.500
H -0.241 1.820 3.400
H -1.914 0.390 -0.991
H -2.827 -0.418 0.267
C 0.655 -1.411 -1.126
C 2.303 0.932 -1.931
H 1.398 1.838 1.574
C -1.820 -1.762 -1.084
H 2.620 1.869 -2.381
S 0.748 1.305 -1.117
H -1.912 0.739 2.071
C 0.595 -0.263 -0.164
C -0.931 0.879 1.608
C -0.428 -2.075 -1.538
O 1.079 2.404 -0.159
H 0.085 0.091 3.333
C 0.080 1.008 2.740
H 1.631 -1.720 -1.477
C -1.896 -0.457 -0.299

Frequencies (harmonic, cm-1): 38, 94, 134, 144, 172, 187, 222, 240, 247, 275, 314, 328, 362, 423, 436, 491, 513, 559, 656, 688, 705, 739, 771, 841, 870, 894, 929, 954, 960, 976, 990, 1001, 1012, 1066, 1080, 1082, 1098, 1134, 1142, 1171, 1205, 1217, 1254, 1272, 1290, 1317, 1328, 1333, 1371, 1380, 1392, 1402, 1411, 1429, 1462, 1467, 1472, 1479, 1490, 1502, 1523, 1694, 2995, 3000, 3017, 3028, 3035, 3047, 3056, 3065, 3079, 3084, 3088, 3153, 3157, 3166, 3183, 3624
Zero-point energy: 636 kJ/mol
Entropy at 298.15 K (vibrations below 60 cm^-1 counted as 60): 455.5 J/(mol K)
Rotational constants (GHz): 0.999, 0.783, 0.537

C[S@](=O)[C@@H]1C=CCC[C@H]1CF, C8H13FOS:

24
C[S@](=O)[C@@H]1C=CCC[C@H]1CF
C 0.785 0.448 1.039
H -1.089 -1.079 -1.392
H -2.701 -0.162 3.170
C 1.119 1.588 -1.161
H -1.369 -1.318 2.913
H -0.120 0.766 -2.728
H 1.946 -1.042 -1.115
H 0.879 -2.464 -1.128
C -0.209 -0.520 0.476
H 2.097 2.049 0.775
H -1.024 0.436 3.131
H -0.078 -1.519 0.904
C 1.371 1.398 0.303
C -0.177 -0.584 -1.052
C -0.111 0.825 -1.641
H 2.008 1.270 -1.713
F 1.071 -1.480 -2.867
H 1.037 0.357 2.088
O -2.789 -1.179 0.500
C -1.716 -0.302 2.732
H 1.005 2.652 -1.376
H -1.010 1.366 -1.340
S -1.923 -0.068 0.962
C 0.998 -1.440 -1.481

Frequencies (harmonic, cm-1): 48, 73, 86, 144, 182, 207, 211, 262, 279, 314, 355, 360, 430, 460, 551, 584, 674, 699, 761, 811, 822, 899, 914, 943, 950, 973, 995, 1013, 1045, 1068, 1080, 1107, 1122, 1142, 1170, 1207, 1225, 1269, 1280, 1328, 1336, 1342, 1368, 1385, 1408, 1432, 1438, 1458, 1474, 1482, 1500, 1526, 1691, 3020, 3030, 3044, 3048, 3054, 3063, 3073, 3109, 3111, 3151, 3156, 3160, 3180
Zero-point energy: 527 kJ/mol
Entropy at 298.15 K (vibrations below 60 cm^-1 counted as 60): 443.1 J/(mol K)
Rotational constants (GHz): 1.462, 0.693, 0.566

C[S@](=O)[C@H]1C=CCC[C@H]1CN, C8H15NOS:

26
C[S@](=O)[C@H]1C=CCC[C@H]1CN
C -0.178 0.659 -0.226
H 2.612 0.608 -2.131
C 1.530 -0.911 -1.296
S -1.475 -0.251 -1.172
H -3.042 1.283 -0.236
C -0.693 1.187 1.071
O -2.063 -1.295 -0.294
H 2.410 -1.516 -1.050
H 0.766 -1.602 -1.656
C 0.796 -1.253 1.092
H 1.423 -0.231 2.894
N 1.776 0.079 -2.343
C -0.397 0.633 2.250
H 0.032 -1.262 3.112
C -2.679 1.082 -1.241
C 1.051 -0.236 -0.018
C 0.494 -0.560 2.416
H -0.793 1.086 3.151
H -3.495 0.721 -1.863
H 1.938 -0.376 -3.231
H -2.230 1.966 -1.691
H -0.050 -1.879 0.809
H 1.848 0.440 0.317
H 0.079 1.468 -0.913
H 1.669 -1.900 1.203
H -1.329 2.062 1.045

Frequencies (harmonic, cm-1): 40, 75, 103, 156, 182, 210, 223, 238, 250, 276, 320, 372, 390, 446, 475, 513, 559, 637, 701, 740, 754, 822, 869, 893, 937, 947, 954, 972, 996, 1018, 1028, 1068, 1077, 1099, 1111, 1133, 1171, 1185, 1219, 1260, 1276, 1308, 1321, 1328, 1340, 1380, 1387, 1407, 1426, 1433, 1456, 1479, 1480, 1500, 1519, 1659, 1697, 2981, 2992, 3010, 3044, 3046, 3062, 3067, 3072, 3104, 3152, 3154, 3160, 3180, 3503, 3591
Zero-point energy: 592 kJ/mol
Entropy at 298.15 K (vibrations below 60 cm^-1 counted as 60): 447.6 J/(mol K)
Rotational constants (GHz): 1.064, 0.991, 0.673